## Calculated conformers of C1CN[C@@H]2[C@@H](C1)CCC[C@@H]1CCCN[C@@H]12 (gas phase, atoms numbered as in the SMILES, hydrogens last, ±0.1 kcal/mol)

conformer  shape                                                                             relative energy (kcal/mol)
1          C15 on C4 equatorial; C7 on C5 equatorial; C9 on C10 axial; C4 on C15 equatorial  0.00
2          differs in other angles                                                           4.97
3          differs in other angles                                                           6.55